A distorted molecule, computed positions (Å), relaxed positions (Å), forces (eV/Å, ±0.009) and work on the way back, half of force times distance (eV). Atoms in the order of the SMILES, hydrogens last

**C#CC/C=C(/C(C)=O)C1CC1**

C1: at (1.733, 1.714, 2.903); relaxed (1.733, 1.714, 2.903); force (0.010, -0.003, 0.013); work (0.000)
C2: at (0.969, 1.818, 1.977); relaxed (0.969, 1.818, 1.977); force (-0.007, -0.002, -0.011); work (0.000)
C3: at (0.036, 1.904, 0.853); relaxed (0.036, 1.904, 0.853); force (0.034, -0.013, -0.073); work (0.000)
C4: at (-0.703, 0.609, 0.653); relaxed (-0.703, 0.609, 0.653); force (2.305, 0.920, -2.723); work (0.000)
C5: at (-0.602, -0.197, -0.415); relaxed (-0.602, -0.197, -0.415); force (0.062, 0.022, -0.089); work (0.000)
C6: at (-1.505, -1.385, -0.532); relaxed (-1.505, -1.385, -0.532); force (0.016, 0.015, 0.028); work (0.000)
C7: at (-2.347, -1.806, 0.649); relaxed (-2.347, -1.806, 0.649); force (-0.002, 0.031, -0.004); work (0.000)
O8: at (-1.564, -1.998, -1.580); relaxed (-1.564, -1.998, -1.580); force (-0.003, -0.006, -0.017); work (0.000)
C9: at (0.322, 0.025, -1.559); relaxed (0.322, 0.025, -1.559); force (0.018, -0.018, -0.007); work (0.000)
C10: at (1.775, 0.357, -1.331); relaxed (1.775, 0.357, -1.331); force (-0.016, -0.002, -0.020); work (0.000)
C11: at (1.384, -1.001, -1.835); relaxed (1.384, -1.001, -1.835); force (-0.009, 0.018, 0.015); work (0.000)
H12: at (2.409, 1.632, 3.717); relaxed (2.409, 1.632, 3.717); force (0.004, 0.000, 0.004); work (0.000)
H13: at (0.572, 2.184, -0.051); relaxed (0.572, 2.184, -0.051); force (-0.004, 0.014, 0.013); work (0.000)
H14: at (-0.690, 2.693, 1.061); relaxed (-0.690, 2.693, 1.061); force (-0.004, 0.005, -0.001); work (0.000)
H15: at (-1.324, 0.363, 1.391); relaxed (-1.377, 0.341, 1.456); force (-2.419, -0.970, 2.856); work (0.168)
H16: at (-1.731, -1.968, 1.533); relaxed (-1.731, -1.968, 1.533); force (0.008, -0.001, 0.004); work (0.000)
H17: at (-3.081, -1.038, 0.893); relaxed (-3.081, -1.038, 0.893); force (0.004, 0.007, -0.003); work (0.000)
H18: at (-2.865, -2.722, 0.386); relaxed (-2.865, -2.722, 0.386); force (-0.002, -0.009, 0.007); work (0.000)
H19: at (-0.137, 0.448, -2.442); relaxed (-0.137, 0.448, -2.442); force (-0.004, 0.003, -0.003); work (0.000)
H20: at (2.120, 0.425, -0.310); relaxed (2.120, 0.425, -0.310); force (0.003, -0.001, 0.009); work (0.000)
H21: at (2.248, 1.043, -2.017); relaxed (2.248, 1.043, -2.017); force (-0.001, -0.004, 0.001); work (0.000)
H22: at (1.457, -1.826, -1.142); relaxed (1.457, -1.826, -1.142); force (0.001, -0.010, 0.003); work (0.000)
H23: at (1.580, -1.253, -2.865); relaxed (1.580, -1.253, -2.865); force (0.004, 0.003, -0.003); work (0.000)

Sum of the work: 0.168 eV. Energy above the relaxed shape: 0.154 eV